## Tautomers (calculated, isolated molecules, 298.15 K, ±1.5 kJ/mol)

| tautomer A | tautomer B | ΔH (A to B) (kJ/mol) | ΔG (A to B) (kJ/mol) | B at equilibrium (%) |
| --- | --- | --- | --- | --- |
| NC=Cc1ccccc1 | N=CCc1ccccc1 | 5.7 | 4.3 | 15 |
| N#CCC1=C(O)NC1 | N#CCC1CNC1=O | -121.9 | -123.7 | >99 |
| N#CCC1CN=C1O | N#CCC1CNC1=O | -67.5 | -69.1 | >99 |
| CCc1ccc(=O)[nH]n1 | CCc1ccc(O)nn1 | 25.3 | 25.7 | <1 |
| C=CC(=N)O | C=CC(N)=O | -44.5 | -50.0 | >99 |
| O=CC=CC=CO | O=CC=CCC=O | -7.2 | -9.9 | 98 |
| CNC(Cl)=C[N+](=O)[O-] | CN=C(Cl)C[N+](=O)[O-] | -3.0 | -6.8 | 94 |
| CNC(Cl)=C=[N+]([O-])O | CN=C(Cl)C[N+](=O)[O-] | -182.8 | -182.3 | >99 |
| CN=C(Cl)C=[N+]([O-])O | CN=C(Cl)C[N+](=O)[O-] | -24.3 | -28.8 | >99 |
| N=C(O)C(=C=O)CCO | NC(=O)C(=C=O)CCO | -51.7 | -51.3 | >99 |
| C=CC=C(O)N=[N+]=[N-] | C=CCC(=O)N=[N+]=[N-] | -62.7 | -63.9 | >99 |
| N=C(O)C=CCl | NC(=O)C=CCl | -45.6 | -50.3 | >99 |
| CC(C)=C1C=NC=CN1 | CC(C)c1cnccn1 | -89.9 | -85.1 | >99 |
| CS(=O)CC(N)=CF | CS(=O)CC(=N)CF | -8.3 | -8.3 | 97 |
| CS(=O)C=C(N)CF | CS(=O)CC(=N)CF | -1.1 | -1.2 | 62 |
| [N-]=[N+]=CC(=N)O | [N-]=[N+]=CC(N)=O | -54.9 | -56.1 | >99 |